# Computed reaction enthalpies from bond strengths (isolated molecules, 298.15 K, bond dissociation enthalpies in kcal/mol, from a machine-learned potential, ±0.6 kcal/mol)

CC(=O)COC(=O)c1cccc(S)c1 + hydrogen fluoride, F -> CC(=O)COC(=O)c1cccc(F)c1 + hydrogen sulfide, S
Broken: C-S in CC(=O)COC(=O)c1cccc(S)c1 87.8, F-H in hydrogen fluoride, F 136.3
Formed: C-F in CC(=O)COC(=O)c1cccc(F)c1 126.3, S-H in hydrogen sulfide, S 90.9
ΔH = 224.1 - 217.2 = 6.9 kcal/mol